**Computed conformers (gas phase, atoms numbered as in the SMILES, hydrogens last, ±0.4 kJ/mol)**

**COC[P@@](C)[C@@H]1CN[C@H](Cl)C[C@@H]1[C@H](O)[C@@](N)(C(C)=O)c1nnco1**

conformer	shape	energy above the lowest (kJ/mol)
1	C1-O2-C3-P4 -174°; O2-C3-P4-C5 -53°; C3-P4-C6-C7 -134°; C11-C12-C13-O14 -176°; C12-C13-O14-H42 -74°; P4 on C6 axial; Cl10 on C9 equatorial; C13 on C12 equatorial; hydrogen bond O14-H···N16 2.25 Å; hydrogen bond N16-H···O19 2.08 Å	0.0
2	C1-O2-C3-P4 -177°; O2-C3-P4-C5 -42°; C3-P4-C6-C7 -25°; C11-C12-C13-O14 169°; C12-C13-O14-H42 -72°; P4 on C6 axial; Cl10 on C9 equatorial; C13 on C12 equatorial; hydrogen bond N16-H···O19 2.09 Å	17.9
3	C1-O2-C3-P4 179°; O2-C3-P4-C5 -49°; C3-P4-C6-C7 -71°; C11-C12-C13-O14 -54°; C12-C13-O14-H42 -56°; P4 on C6 axial; Cl10 on C9 equatorial; C13 on C12 equatorial; hydrogen bond N16-H···O14 2.23 Å	23.0
4	C1-O2-C3-P4 178°; O2-C3-P4-C5 66°; C3-P4-C6-C7 104°; C11-C12-C13-O14 171°; C12-C13-O14-H42 -72°; P4 on C6 axial; Cl10 on C9 equatorial; C13 on C12 equatorial	27.4
5	C1-O2-C3-P4 177°; O2-C3-P4-C5 -59°; C3-P4-C6-C7 -89°; C11-C12-C13-O14 -63°; C12-C13-O14-H42 -58°; hydrogen bond N16-H···O19 2.02 Å	36.1

**CSCSSCc1cccs1**

conformer	shape	energy above the lowest (kJ/mol)
1	C1-S2-C3-S4 -76°; S2-C3-S4-S5 178°; C3-S4-S5-C6 -91°; S4-S5-C6-C7 60°; S5-C6-C7-C8 -104°	0.0
2	C1-S2-C3-S4 74°; S2-C3-S4-S5 -164°; C3-S4-S5-C6 -88°; S4-S5-C6-C7 55°; S5-C6-C7-C8 -101°	0.2
3	C1-S2-C3-S4 76°; S2-C3-S4-S5 -164°; C3-S4-S5-C6 -87°; S4-S5-C6-C7 60°; S5-C6-C7-C8 72°	3.4
4	C1-S2-C3-S4 -65°; S2-C3-S4-S5 -58°; C3-S4-S5-C6 -87°; S4-S5-C6-C7 62°; S5-C6-C7-C8 69°	4.6
5	C1-S2-C3-S4 65°; S2-C3-S4-S5 -108°; C3-S4-S5-C6 -88°; S4-S5-C6-C7 63°; S5-C6-C7-C8 77°	7.5